Calculated electron affinities of radicals (isolated molecules, 298.15 K, ±1.7 kJ/mol)

| radical | anion | electron affinity (kJ/mol) |
| --- | --- | --- |
| O=CC=C[S] | O=CC=C[S-] | 300 |